Relaxed molecules: computed positions (Å); atoms in the order of the SMILES, hydrogens last

CC(C)/C=C\C(=O)OCC(C)C:

Positions:
C1 -0.388 -3.807 1.086
C2 -1.082 -2.460 1.267
C3 -2.226 -2.576 2.276
C4 -1.629 -1.997 -0.048
C5 -1.483 -0.811 -0.649
C6 -0.719 0.331 -0.106
O7 -0.242 0.432 1.000
O8 -0.627 1.297 -1.042
C9 0.108 2.470 -0.655
C10 1.606 2.290 -0.826
C11 2.306 3.566 -0.380
C12 1.959 1.943 -2.266
H13 -1.086 -4.557 0.709
H14 0.443 -3.736 0.385
H15 0.002 -4.164 2.040
H16 -0.369 -1.727 1.634
H17 -1.852 -2.949 3.229
H18 -2.990 -3.270 1.918
H19 -2.696 -1.609 2.445
H20 -2.227 -2.737 -0.575
H21 -1.936 -0.637 -1.615
H22 -0.260 3.254 -1.318
H23 -0.136 2.717 0.377
H24 1.913 1.472 -0.172
H25 2.078 3.805 0.659
H26 3.386 3.464 -0.473
H27 1.997 4.412 -0.998
H28 3.033 1.792 -2.373
H29 1.453 1.036 -2.592
H30 1.665 2.753 -2.938

Double bonds: C4=C5, C6=O7

Angles: C1–C2–C3 111°, C1–C2–C4 110°, C3–C2–C4 109°, C2–C4–C5 129°, C4–C5–C6 125°, C5–C6–O7 127°, C5–C6–O8 110°, O7–C6–O8 123°, C6–O8–C9 116°, O8–C9–C10 112°, C9–C10–C11 109°, C9–C10–C12 111°, C11–C10–C12 111°

N#CCc1ccc(-c2ccccc2)cc1:

Positions:
N1 4.117 3.842 -0.589
C2 3.627 3.273 0.290
C3 3.008 2.540 1.398
C4 1.910 1.613 0.926
C5 2.206 0.541 0.087
C6 1.201 -0.314 -0.341
C7 -0.125 -0.120 0.057
C8 -1.196 -1.031 -0.402
C9 -0.963 -2.405 -0.513
C10 -1.968 -3.261 -0.946
C11 -3.222 -2.758 -1.274
C12 -3.464 -1.393 -1.169
C13 -2.459 -0.537 -0.736
C14 -0.412 0.956 0.897
C15 0.594 1.815 1.325
H16 3.793 1.978 1.905
H17 2.615 3.264 2.111
H18 3.223 0.383 -0.247
H19 1.443 -1.129 -1.010
H20 0.003 -2.806 -0.239
H21 -1.774 -4.322 -1.020
H22 -4.004 -3.423 -1.612
H23 -4.432 -0.991 -1.433
H24 -2.645 0.527 -0.681
H25 -1.427 1.115 1.234
H26 0.351 2.641 1.980

Triple bond: N1#C2
Aromatic bonds: C4:C5, C4:C15, C5:C6, C6:C7, C7:C14, C8:C9, C8:C13, C9:C10, C10:C11, C11:C12, C12:C13, C14:C15

Angles: N1–C2–C3 179°, C2–C3–C4 112°, C3–C4–C5 120°, C3–C4–C15 121°, C5–C4–C15 119°, C4–C5–C6 120°, C5–C6–C7 121°, C6–C7–C8 121°, C6–C7–C14 118°, C8–C7–C14 121°, C7–C8–C9 121°, C7–C8–C13 121°, C9–C8–C13 119°, C8–C9–C10 121°, C9–C10–C11 120°, C10–C11–C12 120°, C11–C12–C13 120°, C8–C13–C12 121°, C7–C14–C15 121°, C4–C15–C14 120°